## Calculated electron affinities of radicals (gas phase, 298.15 K, ±3 kJ/mol)

radical,anion,electron affinity (kJ/mol)
COc1nc(C[NH])n[nH]1,COc1nc(C[NH-])n[nH]1,76
COC1=NC(CN)=N[N]1,COc1nc(CN)n[n-]1,290
COc1nc(CSC2CCCCCCC2[S])cs1,COc1nc(CSC2CCCCCCC2[S-])cs1,238
COc1nc(N(C(=O)c2ncc(C=O)o2)C(C)(C)[CH]C#N)c(O)[nH]1,COc1nc(N(C(=O)c2ncc(C=O)o2)C(C)(C)[CH-]C#N)c(O)[nH]1,240
COc1nc(N(C(=O)c2ncc(C=O)o2)C(C)(C)CC#N)c([O])[nH]1,COc1nc(N(C(=O)c2ncc(C=O)o2)C(C)(C)CC#N)c([O-])[nH]1,243
COC1=NC(N(C(=O)c2ncc(C=O)o2)C(C)(C)CC#N)=C(O)[N]1,COc1nc(N(C(=O)c2ncc(C=O)o2)C(C)(C)CC#N)c(O)[n-]1,287
COc1nc([NH])ns1,COc1nc([NH-])ns1,205